**Computed conformers (gas phase, atoms numbered as in the SMILES, hydrogens last, from a machine-learned potential, ±0.1 kcal/mol)**

CP(C)n1nc([Si](C)(C)C)nc1[C@@H](S)c1nnnn1C=O

conformer	shape	ΔE (kcal/mol)
1	C1-P2-N4-N5 -53°; N5-C6-Si7-C8 -120°; N11-C12-C13-S14 -16°; C12-C13-S14-H38 30°; C12-C13-C15-N16 -14°	0.00
2	C1-P2-N4-N5 -39°; N5-C6-Si7-C8 135°; N11-C12-C13-S14 -111°; C12-C13-S14-H38 58°; C12-C13-C15-N16 114°	0.05
3	C1-P2-N4-N5 57°; N5-C6-Si7-C8 -124°; N11-C12-C13-S14 121°; C12-C13-S14-H38 64°; C12-C13-C15-N16 -24°	0.11
4	C1-P2-N4-N5 -55°; N5-C6-Si7-C8 111°; N11-C12-C13-S14 -10°; C12-C13-S14-H38 -164°; C12-C13-C15-N16 -17°	1.21
5	C1-P2-N4-N5 38°; N5-C6-Si7-C8 28°; N11-C12-C13-S14 -43°; C12-C13-S14-H38 -172°; C12-C13-C15-N16 114°	3.60

Cl[C@@H]1C=C1Oc1ccccc1

conformer	shape	ΔE (kcal/mol)
1	C3-C4-O5-C6 175°; C4-O5-C6-C7 -143°	0.00
2	C3-C4-O5-C6 2°; C4-O5-C6-C7 18°	0.27
3	C3-C4-O5-C6 173°; C4-O5-C6-C7 142°	0.58

18
Cl[C@@H]1C=C1Oc1ccccc1 conformer 1, 0.00 kcal/mol
Cl 0.712 -2.661 -2.305
C 1.345 -0.962 -2.249
C 2.766 -0.724 -1.889
C 1.867 -0.412 -1.004
O 1.626 0.074 0.205
C 0.301 0.268 0.592
C 0.061 1.390 1.371
C -1.227 1.624 1.835
C -2.257 0.744 1.519
C -1.991 -0.379 0.744
C -0.704 -0.633 0.277
H 0.803 -0.394 -2.994
H 3.780 -0.831 -2.221
H 0.878 2.058 1.601
H -1.424 2.496 2.441
H -3.258 0.929 1.879
H -2.783 -1.074 0.506
H -0.493 -1.516 -0.308

18
Cl[C@@H]1C=C1Oc1ccccc1 conformer 2, 0.27 kcal/mol
Cl -3.568 1.855 -2.200
C -3.187 0.317 -1.346
C -2.735 0.349 0.075
C -1.845 0.099 -0.843
O -0.621 -0.122 -1.288
C 0.428 -0.165 -0.376
C 0.250 -0.346 0.987
C 1.378 -0.401 1.803
C 2.651 -0.279 1.263
C 2.804 -0.103 -0.109
C 1.692 -0.045 -0.936
H -3.818 -0.461 -1.754
H -3.038 0.539 1.086
H -0.736 -0.455 1.409
H 1.252 -0.544 2.866
H 3.519 -0.324 1.905
H 3.791 -0.008 -0.539
H 1.783 0.092 -2.003

18
Cl[C@@H]1C=C1Oc1ccccc1 conformer 3, 0.58 kcal/mol
Cl -1.744 2.959 -0.776
C -0.082 2.429 -1.231
C 0.233 2.119 -2.654
C 0.109 1.119 -1.833
O 0.014 -0.193 -1.663
C 0.036 -0.652 -0.349
C -0.804 -1.713 -0.052
C -0.793 -2.239 1.233
C 0.048 -1.704 2.204
C 0.887 -0.644 1.883
C 0.892 -0.112 0.598
H 0.613 2.901 -0.548
H 0.339 2.537 -3.635
H -1.454 -2.104 -0.821
H -1.448 -3.062 1.477
H 0.050 -2.112 3.204
H 1.548 -0.229 2.630
H 1.555 0.699 0.335

CC#C/C=C/N(C)CB(O)O

conformer	shape	ΔE (kcal/mol)
1	C4-C5-N6-C7 -157°; C5-N6-C8-B9 -73°; N6-C8-B9-O10 -153°; C8-B9-O10-H22 -177°; C8-B9-O11-H23 9°	0.00
2	C4-C5-N6-C7 -5°; C5-N6-C8-B9 71°; N6-C8-B9-O10 159°; C8-B9-O10-H22 178°; C8-B9-O11-H23 -1°	0.19
3	C4-C5-N6-C7 -4°; C5-N6-C8-B9 73°; N6-C8-B9-O10 -24°; C8-B9-O10-H22 -1°; C8-B9-O11-H23 -3°	2.92
4	C4-C5-N6-C7 7°; C5-N6-C8-B9 -80°; N6-C8-B9-O10 2°; C8-B9-O10-H22 178°; C8-B9-O11-H23 -180°	5.58

O=C[C@@H]1C[C@@H](O)CC[C@@H]1C(F)(F)F

conformer	shape	ΔE (kcal/mol)
1	O1-C2-C3-C4 3°; C4-C5-O6-H19 -67°; C8-C9-C10-F11 -173°; C2 on C3 axial; O6 on C5 equatorial; C10 on C9 equatorial	0.00
2	O1-C2-C3-C4 -6°; C4-C5-O6-H19 -63°; C8-C9-C10-F11 58°; C2 on C3 equatorial; O6 on C5 axial; C10 on C9 axial	0.48
3	O1-C2-C3-C4 8°; C4-C5-O6-H19 64°; C8-C9-C10-F11 -53°; C2 on C3 axial; O6 on C5 equatorial; C10 on C9 equatorial	0.99
4	O1-C2-C3-C4 81°; C4-C5-O6-H19 -177°; C8-C9-C10-F11 180°; C2 on C3 axial; O6 on C5 equatorial; C10 on C9 equatorial	1.56
5	O1-C2-C3-C4 88°; C4-C5-O6-H19 70°; C8-C9-C10-F11 61°; C2 on C3 axial; O6 on C5 equatorial; C10 on C9 equatorial	2.15

O=C[C@@H]1C[C@H](O)CC[C@@H]1C(F)(F)F

conformer	shape	ΔE (kcal/mol)
1	O1-C2-C3-C4 -3°; C4-C5-O6-H19 -59°; C8-C9-C10-F11 174°; C2 on C3 equatorial; O6 on C5 equatorial; C10 on C9 axial	0.00
2	O1-C2-C3-C4 -4°; C4-C5-O6-H19 -179°; C8-C9-C10-F11 -65°; C2 on C3 equatorial; O6 on C5 equatorial; C10 on C9 axial	0.26
3	O1-C2-C3-C4 -143°; C4-C5-O6-H19 -65°; C8-C9-C10-F11 175°; C2 on C3 equatorial; O6 on C5 equatorial; C10 on C9 axial	0.84
4	O1-C2-C3-C4 10°; C4-C5-O6-H19 -62°; C8-C9-C10-F11 -180°	3.80
5	O1-C2-C3-C4 2°; C4-C5-O6-H19 49°; C8-C9-C10-F11 52°	4.44

O=C[C@@H]1C[C@H](O)CC[C@H]1C(F)(F)F

conformer	shape	ΔE (kcal/mol)
1	O1-C2-C3-C4 142°; C4-C5-O6-H19 -173°; C8-C9-C10-F11 64°; C2 on C3 axial; O6 on C5 axial; C10 on C9 axial	0.00
2	O1-C2-C3-C4 -12°; C4-C5-O6-H19 28°; C8-C9-C10-F11 66°; C2 on C3 axial; O6 on C5 axial; C10 on C9 axial; hydrogen bond O6-H···O1 2.17 Å	1.10
3	O1-C2-C3-C4 -97°; C4-C5-O6-H19 62°; C8-C9-C10-F11 62°; C2 on C3 equatorial; O6 on C5 equatorial; C10 on C9 equatorial	1.41
4	O1-C2-C3-C4 -98°; C4-C5-O6-H19 -65°; C8-C9-C10-F11 -58°; C2 on C3 equatorial; O6 on C5 equatorial; C10 on C9 equatorial	2.07
5	O1-C2-C3-C4 80°; C4-C5-O6-H19 61°; C8-C9-C10-F11 -61°; C2 on C3 equatorial; O6 on C5 equatorial; C10 on C9 equatorial	2.15